**Deprotonation enthalpies, calculated (isolated molecules, 298.15 K, from a machine-learned potential, ±2 kJ/mol)**

**C=C(C)CNC(=O)C(N)C(C)(C)C**

ion formed: atom, deprotonation enthalpy (kJ/mol)
C=C(C)C[N-]C(=O)C(N)C(C)(C)C: N, 1472.3
C=C(C)CNC(=O)[C-](N)C(C)(C)C: C, 1567.4

**C=CC(N)C(=O)NCBr**

C=C[C-](N)C(=O)NCBr: C, 1442.3

**C=CC(N)C(=O)NCC**

C=C[C-](N)C(=O)NCC: C, 1501.3
C=CC([NH-])C(=O)NCC: N, 1573.5